Heats of reaction, calculated (gas phase, 298.15 K, ±3 kJ/mol):

reaction,type,reaction enthalpy (kJ/mol)
CC(=O)NC1CCC(=O)C(C(C)=O)C1 + O → CC(=O)NC1CCC(O)(O)C(C(C)=O)C1,hydration of the carbonyl group,-43.2
CC(=O)NC1CCC(=O)C(C(C)=O)C1 + O → CC(=O)NC1CCC(=O)C(C(C)(O)O)C1,hydration of the carbonyl group,-27.6
CC(=O)NC1CCC(=O)C(C(C)C)C1 + ClCl → CC(=O)NC1(Cl)CCC(=O)C(C(C)C)C1 + Cl,chlorination of a saturated carbon,-127.9
CC(=O)NC1CCC(=O)C(C(C)C)C1 + CO → COC1(O)CCC(NC(C)=O)CC1C(C)C,addition of methanol to the carbonyl group,-27.9